Tautomeric equilibria, calculated (gas phase, 298.15 K, ±0.3 to 0.8 kcal/mol):

tautomer A	tautomer B	ΔH (A to B) (kcal/mol)	ΔG (A to B) (kcal/mol)
C=C(O)Cc1ccc(-c2ccc(N)cc2)[nH]1	CC(=O)Cc1ccc(-c2ccc(N)cc2)[nH]1	-11.8	-12.3
CC(O)=Cc1ccc(-c2ccc(N)cc2)[nH]1	CC(=O)Cc1ccc(-c2ccc(N)cc2)[nH]1	-6.1	-6.4
C#CC(Br)(Oc1nnn[nH]1)[Si](C)(C)c1nnno1	C#CC(Br)(Oc1nn[nH]n1)[Si](C)(C)c1nnno1	-1.6	-1.4
CC(C)(C)CC=NO	CC(C)(C)CCN=O	16.3	15.9
CCc1cccc(C(O)=NCOC)c1	CCc1cccc(C(=O)NCOC)c1	-11.0	-11.4
C=C(O)CCC(CC#N)(OC)OC	COC(CC#N)(CCC(C)=O)OC	-12.7	-13.8
COC(CC#N)(CC=C(C)O)OC	COC(CC#N)(CCC(C)=O)OC	-10.4	-10.9
[O-][N+](O)=C1COO1	O=[N+]([O-])C1COO1	-17.2	-16.7